Conformers, calculated (gas phase, atoms numbered as in the SMILES, hydrogens last, from a machine-learned potential, ±0.4 kJ/mol):

CCO[C@]1(NC)N[C@@H](Br)CCO1

conformer	shape	relative energy (kJ/mol)
1	C1-C2-O3-C4 175°; C2-O3-C4-N5 -63°; O3-C4-N5-C6 173°; O3 on C4 axial; N5 on C4 equatorial; Br9 on C8 equatorial	0.00
2	C1-C2-O3-C4 -177°; C2-O3-C4-N5 61°; O3-C4-N5-C6 60°; O3 on C4 axial; N5 on C4 equatorial; Br9 on C8 equatorial	0.66
3	C1-C2-O3-C4 64°; C2-O3-C4-N5 41°; O3-C4-N5-C6 175°; O3 on C4 axial; N5 on C4 equatorial; Br9 on C8 equatorial	6.92
4	C1-C2-O3-C4 -173°; C2-O3-C4-N5 67°; O3-C4-N5-C6 169°	7.57
5	C1-C2-O3-C4 -175°; C2-O3-C4-N5 -65°; O3-C4-N5-C6 -177°	7.66

COc1ncsc1N(CC(=O)O)c1cnnnc1

conformer	shape	relative energy (kJ/mol)
1	C1-O2-C3-N4 3°; S6-C7-N8-C9 82°; C7-N8-C9-C10 -87°; N8-C9-C10-O11 7°; C9-C10-O12-H25 -179°	0.00
2	C1-O2-C3-N4 -4°; S6-C7-N8-C9 -97°; C7-N8-C9-C10 96°; N8-C9-C10-O11 166°; C9-C10-O12-H25 -180°	5.20
3	C1-O2-C3-N4 -2°; S6-C7-N8-C9 88°; C7-N8-C9-C10 108°; N8-C9-C10-O11 152°; C9-C10-O12-H25 0°	5.97
4	C1-O2-C3-N4 0°; S6-C7-N8-C9 -75°; C7-N8-C9-C10 -89°; N8-C9-C10-O11 -112°; C9-C10-O12-H25 -176°	11.74

CO/C(C[Si](C)(C)C)=N/CS(C)(=O)=O

conformer	shape	relative energy (kJ/mol)
1	C1-O2-C3-C4 179°; O2-C3-C4-Si5 -61°; C3-C4-Si5-C6 -24°; C3-N9-C10-S11 -90°; N9-C10-S11-C12 -51°	0.00
2	C1-O2-C3-C4 174°; O2-C3-C4-Si5 -87°; C3-C4-Si5-C6 23°; C3-N9-C10-S11 -120°; N9-C10-S11-C12 -60°	1.76
3	C1-O2-C3-C4 -177°; O2-C3-C4-Si5 86°; C3-C4-Si5-C6 -179°; C3-N9-C10-S11 -93°; N9-C10-S11-C12 -57°	2.76

CO/C(C[Si](C)(C)C)=N\CS(C)(=O)=O

conformer	shape	relative energy (kJ/mol)
1	C1-O2-C3-C4 16°; O2-C3-C4-Si5 89°; C3-C4-Si5-C6 -55°; C3-N9-C10-S11 -101°; N9-C10-S11-C12 -64°	0.00
2	C1-O2-C3-C4 -42°; O2-C3-C4-Si5 -76°; C3-C4-Si5-C6 -50°; C3-N9-C10-S11 -88°; N9-C10-S11-C12 -61°	5.18
3	C1-O2-C3-C4 -30°; O2-C3-C4-Si5 -167°; C3-C4-Si5-C6 179°; C3-N9-C10-S11 -87°; N9-C10-S11-C12 -63°	6.38

CO/C(CS(C)(=O)=O)=N/CC(C)(C)C

conformer	shape	relative energy (kJ/mol)
1	C1-O2-C3-C4 -179°; O2-C3-C4-S5 90°; C3-C4-S5-C6 -57°; C3-N9-C10-C11 146°; N9-C10-C11-C12 62°	0.00
2	C1-O2-C3-C4 179°; O2-C3-C4-S5 -87°; C3-C4-S5-C6 62°; C3-N9-C10-C11 -172°; N9-C10-C11-C12 61°	0.81
3	C1-O2-C3-C4 -179°; O2-C3-C4-S5 86°; C3-C4-S5-C6 -66°; C3-N9-C10-C11 179°; N9-C10-C11-C12 60°	0.85
4	C1-O2-C3-C4 -180°; O2-C3-C4-S5 88°; C3-C4-S5-C6 -65°; C3-N9-C10-C11 -170°; N9-C10-C11-C12 61°	1.03

CO/C(CS(C)(=O)=O)=N\CC(C)(C)C

conformer	shape	relative energy (kJ/mol)
1	C1-O2-C3-C4 -1°; O2-C3-C4-S5 -91°; C3-C4-S5-C6 -67°; C3-N9-C10-C11 -180°; N9-C10-C11-C12 -179°	0.00
2	C1-O2-C3-C4 -3°; O2-C3-C4-S5 93°; C3-C4-S5-C6 73°; C3-N9-C10-C11 -107°; N9-C10-C11-C12 61°	2.78